## Calculated conformers (isolated molecules, atoms numbered as in the SMILES, hydrogens last, ±0.4 kJ/mol)

### NN[C@H]1N[C@@H](N)[C@H]2NCC[C@H]12

conformer: shape | relative energy (kJ/mol)
- 1: H12-N1-N2-C3 -89°; N1-N2-C3-N4 -49°; N4-C5-N6-H18 -46° | 0.0
- 2: H12-N1-N2-C3 -89°; N1-N2-C3-N4 -46°; N4-C5-N6-H18 -25° | 2.7
- 3: H12-N1-N2-C3 82°; N1-N2-C3-N4 53°; N4-C5-N6-H18 -159° | 3.7
- 4: H12-N1-N2-C3 -162°; N1-N2-C3-N4 -51°; N4-C5-N6-H18 32° | 6.3
- 5: H12-N1-N2-C3 -32°; N1-N2-C3-N4 166°; N4-C5-N6-H18 -79° | 12.8

### NN[C@H]1N[C@@H](N)[C@H]2NCC[C@@H]12

- 1: H12-N1-N2-C3 156°; N1-N2-C3-N4 173°; N4-C5-N6-H18 -55° | 0.0
- 2: H12-N1-N2-C3 148°; N1-N2-C3-N4 59°; N4-C5-N6-H18 -93°; hydrogen bond N6-H···N8 2.19 Å | 2.2
- 3: H12-N1-N2-C3 91°; N1-N2-C3-N4 -39°; N4-C5-N6-H18 64° | 5.6
- 4: H12-N1-N2-C3 -27°; N1-N2-C3-N4 55°; N4-C5-N6-H18 98°; hydrogen bond N6-H···N8 2.21 Å | 8.2
- 5: H12-N1-N2-C3 -86°; N1-N2-C3-N4 -175°; N4-C5-N6-H18 27°; hydrogen bond N8-H···N6 2.15 Å | 11.2

### NN[C@H]1N[C@@H](N)[C@@H]2NCC[C@H]12

- 1: H12-N1-N2-C3 90°; N1-N2-C3-N4 55°; N4-C5-N6-H18 64° | 0.0
- 2: H12-N1-N2-C3 -38°; N1-N2-C3-N4 -67°; N4-C5-N6-H18 -71° | 4.3
- 3: H12-N1-N2-C3 91°; N1-N2-C3-N4 55°; N4-C5-N6-H18 -57° | 4.9
- 4: H12-N1-N2-C3 -80°; N1-N2-C3-N4 75°; N4-C5-N6-H18 -57° | 6.6
- 5: H12-N1-N2-C3 37°; N1-N2-C3-N4 -65°; N4-C5-N6-H18 -71° | 8.8

### CCOP(OC)OC

- 1: C1-C2-O3-P4 95°; C2-O3-P4-O5 -90°; O3-P4-O5-C6 -53°; O3-P4-O7-C8 -71° | 0.0
- 2: C1-C2-O3-P4 -160°; C2-O3-P4-O5 -73°; O3-P4-O5-C6 173°; O3-P4-O7-C8 46° | 0.5
- 3: C1-C2-O3-P4 150°; C2-O3-P4-O5 89°; O3-P4-O5-C6 51°; O3-P4-O7-C8 73° | 0.6
- 4: C1-C2-O3-P4 -170°; C2-O3-P4-O5 -79°; O3-P4-O5-C6 -47°; O3-P4-O7-C8 -176° | 3.7

### C[C@H](O)C(=O)OCC=O

- 1: C1-C2-O3-H14 -112°; C1-C2-C4-O5 113°; C2-C4-O6-C7 172°; C4-O6-C7-C8 -74°; O6-C7-C8-O9 0°; hydrogen bond O3-H···O5 2.08 Å | 0.0
- 2: C1-C2-O3-H14 -136°; C1-C2-C4-O5 128°; C2-C4-O6-C7 -173°; C4-O6-C7-C8 75°; O6-C7-C8-O9 -1°; hydrogen bond O3-H···O5 2.08 Å | 1.3
- 3: C1-C2-O3-H14 -71°; C1-C2-C4-O5 -80°; C2-C4-O6-C7 -170°; C4-O6-C7-C8 76°; O6-C7-C8-O9 1° | 8.2
- 4: C1-C2-O3-H14 -126°; C1-C2-C4-O5 122°; C2-C4-O6-C7 -179°; C4-O6-C7-C8 -176°; O6-C7-C8-O9 2°; hydrogen bond O3-H···O5 2.07 Å | 8.4
- 5: C1-C2-O3-H14 -169°; C1-C2-C4-O5 -34°; C2-C4-O6-C7 172°; C4-O6-C7-C8 -75°; O6-C7-C8-O9 -1° | 9.1

### C#C[C@@H]1CC[C@H](COC)CC1

- 1: C5-C6-C7-O8 175°; C6-C7-O8-C9 179°; C2 on C3 axial; C7 on C6 equatorial | 0.0
- 2: C5-C6-C7-O8 -62°; C6-C7-O8-C9 -180°; C2 on C3 axial; C7 on C6 equatorial | 2.6
- 3: C5-C6-C7-O8 -42°; C6-C7-O8-C9 -76°; C2 on C3 axial; C7 on C6 equatorial | 14.7
- 4: C5-C6-C7-O8 172°; C6-C7-O8-C9 -180° | 24.0